**Conformers (computed, isolated molecules, atoms numbered as in the SMILES, hydrogens last, ±0.1 kcal/mol)**

N/C=C/CCF:

{"conformer": "1", "shape": "H7-N1-C2-C3 147°; C2-C3-C4-C5 -112°; C3-C4-C5-F6 -176°", "relative_energy_kcal_per_mol": 0.00}
{"conformer": "2", "shape": "H7-N1-C2-C3 -147°; C2-C3-C4-C5 -121°; C3-C4-C5-F6 -63°", "relative_energy_kcal_per_mol": 0.22}
{"conformer": "3", "shape": "H7-N1-C2-C3 18°; C2-C3-C4-C5 -6°; C3-C4-C5-F6 67°", "relative_energy_kcal_per_mol": 1.20}

14
N/C=C/CCF conformer 1, 0.00 kcal/mol
N -0.505 2.059 1.653
C 0.046 0.875 1.165
C -0.514 0.056 0.269
C 0.195 -1.132 -0.304
C 0.482 -0.936 -1.777
F 1.066 -2.082 -2.305
H -0.266 2.262 2.609
H -1.495 2.152 1.496
H 1.045 0.670 1.531
H -1.514 0.269 -0.095
H 1.135 -1.300 0.222
H -0.408 -2.036 -0.194
H -0.437 -0.750 -2.334
H 1.170 -0.107 -1.936

14
N/C=C/CCF conformer 2, 0.22 kcal/mol
N 2.601 -0.511 0.658
C 1.492 0.079 0.048
C 0.283 -0.473 -0.085
C -0.831 0.181 -0.841
C -2.056 0.420 0.012
F -2.570 -0.799 0.445
H 3.209 0.143 1.121
H 2.373 -1.282 1.264
H 1.701 1.042 -0.404
H 0.081 -1.441 0.361
H -0.499 1.146 -1.231
H -1.131 -0.427 -1.698
H -1.811 1.001 0.900
H -2.844 0.921 -0.550

14
N/C=C/CCF conformer 3, 1.20 kcal/mol
N 2.040 -1.285 0.887
C 0.834 -0.726 0.455
C 0.657 0.553 0.110
C -0.603 1.127 -0.467
C -1.683 0.129 -0.799
F -2.185 -0.459 0.359
H 2.720 -0.606 1.193
H 1.927 -2.013 1.572
H 0.030 -1.443 0.364
H 1.481 1.246 0.245
H -0.370 1.655 -1.398
H -1.023 1.878 0.206
H -1.305 -0.673 -1.432
H -2.520 0.617 -1.296

N/C=C/CS:

{"conformer": "1", "shape": "H6-N1-C2-C3 17°; C2-C3-C4-S5 -115°; C3-C4-S5-H12 55°", "relative_energy_kcal_per_mol": 0.00}
{"conformer": "2", "shape": "H6-N1-C2-C3 -19°; C2-C3-C4-S5 -112°; C3-C4-S5-H12 -165°", "relative_energy_kcal_per_mol": 0.70}
{"conformer": "3", "shape": "H6-N1-C2-C3 -150°; C2-C3-C4-S5 -115°; C3-C4-S5-H12 -63°", "relative_energy_kcal_per_mol": 1.04}
{"conformer": "4", "shape": "H6-N1-C2-C3 -19°; C2-C3-C4-S5 1°; C3-C4-S5-H12 67°", "relative_energy_kcal_per_mol": 1.40}
{"conformer": "5", "shape": "H6-N1-C2-C3 -18°; C2-C3-C4-S5 -12°; C3-C4-S5-H12 173°", "relative_energy_kcal_per_mol": 2.48}

12
N/C=C/CS conformer 1, 0.00 kcal/mol
N -1.981 0.762 0.791
C -0.931 -0.076 0.420
C 0.024 0.213 -0.471
C 1.183 -0.688 -0.711
S 2.784 0.050 -0.232
H -2.153 1.519 0.149
H -2.832 0.282 1.028
H -0.888 -1.006 0.974
H -0.003 1.151 -1.014
H 1.310 -0.907 -1.771
H 1.053 -1.634 -0.189
H 2.434 0.334 1.027

12
N/C=C/CS conformer 2, 0.70 kcal/mol
N -2.353 0.571 -0.264
C -1.078 0.047 -0.456
C 0.031 0.433 0.182
C 1.375 -0.115 -0.152
S 1.964 -1.133 1.250
H -2.472 1.066 0.605
H -3.098 -0.086 -0.417
H -1.016 -0.690 -1.248
H -0.026 1.161 0.983
H 1.327 -0.729 -1.049
H 2.100 0.682 -0.311
H 3.247 -1.208 0.878

12
N/C=C/CS conformer 3, 1.04 kcal/mol
N 1.707 -0.422 1.570
C 0.994 -0.423 0.373
C -0.288 -0.077 0.221
C -1.003 -0.196 -1.078
S -1.513 1.407 -1.797
H 2.689 -0.235 1.465
H 1.302 0.148 2.295
H 1.552 -0.808 -0.472
H -0.847 0.312 1.066
H -1.892 -0.820 -1.001
H -0.354 -0.639 -1.833
H -2.347 1.750 -0.810

12
N/C=C/CS conformer 4, 1.40 kcal/mol
N -0.196 1.173 1.917
C -0.353 0.505 0.702
C 0.533 -0.337 0.166
C 0.428 -0.981 -1.184
S -1.015 -0.542 -2.186
H 0.494 0.768 2.529
H -1.059 1.344 2.405
H -1.253 0.764 0.161
H 1.429 -0.587 0.725
H 1.324 -0.783 -1.772
H 0.359 -2.066 -1.087
H -0.690 0.741 -2.377

N/C=C\CS:

{"conformer": "1", "shape": "H6-N1-C2-C3 162°; C2-C3-C4-S5 -65°; C3-C4-S5-H12 -45°", "relative_energy_kcal_per_mol": 0.00}
{"conformer": "2", "shape": "H6-N1-C2-C3 31°; C2-C3-C4-S5 -72°; C3-C4-S5-H12 172°", "relative_energy_kcal_per_mol": 0.17}
{"conformer": "3", "shape": "H6-N1-C2-C3 23°; C2-C3-C4-S5 -110°; C3-C4-S5-H12 50°", "relative_energy_kcal_per_mol": 1.25}
{"conformer": "4", "shape": "H6-N1-C2-C3 -151°; C2-C3-C4-S5 -65°; C3-C4-S5-H12 -39°", "relative_energy_kcal_per_mol": 1.50}
{"conformer": "5", "shape": "H6-N1-C2-C3 149°; C2-C3-C4-S5 77°; C3-C4-S5-H12 179°", "relative_energy_kcal_per_mol": 1.51}

12
N/C=C\CS conformer 1, 0.00 kcal/mol
N 0.480 1.676 -0.280
C 1.171 0.508 0.007
C 0.647 -0.724 -0.072
C -0.762 -0.993 -0.485
S -2.041 -0.354 0.667
H 0.900 2.512 0.085
H -0.508 1.631 -0.075
H 2.213 0.637 0.263
H 1.283 -1.567 0.155
H -0.931 -2.056 -0.628
H -0.998 -0.489 -1.425
H -1.454 -0.782 1.789

12
N/C=C\CS conformer 2, 0.17 kcal/mol
N 1.413 -1.017 -0.304
C 1.121 0.254 -0.780
C 0.111 1.017 -0.337
C -0.832 0.553 0.725
S -1.949 -0.729 0.033
H 0.609 -1.536 0.018
H 1.989 -1.569 -0.913
H 1.808 0.638 -1.521
H -0.023 1.998 -0.763
H -1.434 1.375 1.099
H -0.286 0.107 1.556
H -2.526 -1.091 1.186

12
N/C=C\CS conformer 3, 1.25 kcal/mol
N -0.202 1.211 -1.391
C 0.849 0.505 -0.808
C 0.748 -0.545 0.017
C -0.538 -1.101 0.520
S -0.803 -0.803 2.304
H -1.084 1.155 -0.911
H 0.024 2.160 -1.632
H 1.828 0.835 -1.127
H 1.661 -1.010 0.360
H -0.554 -2.187 0.433
H -1.395 -0.727 -0.035
H -0.534 0.507 2.270

12
N/C=C\CS conformer 4, 1.50 kcal/mol
N 0.565 1.241 1.113
C 0.087 1.251 -0.181
C -0.412 0.196 -0.843
C -0.669 -1.141 -0.228
S 0.824 -2.041 0.347
H 0.489 2.091 1.639
H 0.450 0.397 1.646
H 0.197 2.199 -0.689
H -0.657 0.324 -1.887
H -1.211 -1.780 -0.919
H -1.275 -1.049 0.677
H 1.611 -1.688 -0.674

NC/C=C/C(F)(F)F:

{"conformer": "1", "shape": "H9-N1-C2-C3 171°; N1-C2-C3-C4 -6°; C3-C4-C5-F6 1°", "relative_energy_kcal_per_mol": 0.00}
{"conformer": "2", "shape": "H9-N1-C2-C3 -60°; N1-C2-C3-C4 0°; C3-C4-C5-F6 -122°", "relative_energy_kcal_per_mol": 0.17}
{"conformer": "3", "shape": "H9-N1-C2-C3 69°; N1-C2-C3-C4 -125°; C3-C4-C5-F6 1°", "relative_energy_kcal_per_mol": 0.62}
{"conformer": "4", "shape": "H9-N1-C2-C3 -63°; N1-C2-C3-C4 -117°; C3-C4-C5-F6 -119°", "relative_energy_kcal_per_mol": 0.68}
{"conformer": "5", "shape": "H9-N1-C2-C3 179°; N1-C2-C3-C4 -124°; C3-C4-C5-F6 3°", "relative_energy_kcal_per_mol": 2.10}

14
NC/C=C/C(F)(F)F conformer 1, 0.00 kcal/mol
N 1.765 -1.176 0.249
C 0.390 -1.459 0.633
C -0.541 -0.346 0.271
C -0.150 0.820 -0.231
C -1.108 1.899 -0.594
F -2.381 1.578 -0.345
F -0.846 3.030 0.078
F -1.026 2.203 -1.899
H 2.387 -1.870 0.639
H 1.865 -1.225 -0.757
H -0.010 -2.385 0.202
H 0.359 -1.591 1.717
H -1.596 -0.530 0.431
H 0.893 1.052 -0.393

14
NC/C=C/C(F)(F)F conformer 2, 0.17 kcal/mol
N -0.608 0.832 -2.064
C -0.695 1.396 -0.732
C -0.195 0.568 0.418
C 0.316 -0.652 0.305
C 0.801 -1.442 1.470
F 2.093 -1.774 1.325
F 0.123 -2.593 1.591
F 0.688 -0.793 2.631
H 0.351 0.626 -2.308
H -1.129 -0.032 -2.129
H -0.155 2.345 -0.725
H -1.738 1.656 -0.535
H -0.266 1.021 1.400
H 0.413 -1.157 -0.646

14
NC/C=C/C(F)(F)F conformer 3, 0.62 kcal/mol
N -0.002 -2.458 0.013
C 0.670 -1.285 0.565
C -0.203 -0.086 0.385
C 0.196 1.024 -0.228
C -0.682 2.213 -0.413
F -1.894 2.057 0.122
F -0.139 3.308 0.140
F -0.853 2.488 -1.715
H -0.054 -2.390 -0.995
H 0.517 -3.298 0.228
H 0.809 -1.459 1.633
H 1.658 -1.085 0.136
H -1.213 -0.163 0.766
H 1.191 1.133 -0.637

14
NC/C=C/C(F)(F)F conformer 4, 0.68 kcal/mol
N 1.872 -0.942 -1.433
C 1.402 0.280 -0.784
C 0.348 0.052 0.256
C -0.892 0.525 0.171
C -1.937 0.260 1.198
F -2.984 -0.392 0.670
F -1.489 -0.474 2.220
F -2.417 1.402 1.709
H 2.321 -1.551 -0.762
H 1.088 -1.455 -1.814
H 2.264 0.765 -0.327
H 1.025 0.956 -1.551
H 0.621 -0.563 1.106
H -1.221 1.138 -0.659

NC/C=C/C(N)=O:

{"conformer": "1", "shape": "H8-N1-C2-C3 173°; N1-C2-C3-C4 -6°; C3-C4-C5-N6 178°; C4-C5-N6-H14 -10°", "relative_energy_kcal_per_mol": 0.00}
{"conformer": "2", "shape": "H8-N1-C2-C3 60°; N1-C2-C3-C4 0°; C3-C4-C5-N6 179°; C4-C5-N6-H14 177°", "relative_energy_kcal_per_mol": 0.27}
{"conformer": "3", "shape": "H8-N1-C2-C3 -176°; N1-C2-C3-C4 -125°; C3-C4-C5-N6 -179°; C4-C5-N6-H14 179°", "relative_energy_kcal_per_mol": 1.04}
{"conformer": "4", "shape": "H8-N1-C2-C3 -58°; N1-C2-C3-C4 -2°; C3-C4-C5-N6 -22°; C4-C5-N6-H14 -24°", "relative_energy_kcal_per_mol": 1.46}
{"conformer": "5", "shape": "H8-N1-C2-C3 69°; N1-C2-C3-C4 -124°; C3-C4-C5-N6 -19°; C4-C5-N6-H14 -22°", "relative_energy_kcal_per_mol": 1.49}

15
NC/C=C/C(N)=O conformer 1, 0.00 kcal/mol
N -1.206 -1.122 1.671
C -0.960 -1.680 0.347
C -0.140 -0.774 -0.511
C 0.233 0.462 -0.183
C 1.054 1.265 -1.127
N 1.342 2.524 -0.690
O 1.460 0.844 -2.195
H -1.854 -1.707 2.179
H -0.346 -1.108 2.204
H -0.470 -2.661 0.366
H -1.924 -1.836 -0.142
H 0.179 -1.158 -1.474
H -0.070 0.899 0.760
H 0.893 2.906 0.120
H 1.810 3.144 -1.325

15
NC/C=C/C(N)=O conformer 2, 0.27 kcal/mol
N 0.867 2.216 -0.865
C 0.940 0.941 -1.557
C 0.366 -0.264 -0.876
C -0.209 -0.282 0.327
C -0.734 -1.556 0.884
N -1.287 -1.444 2.124
O -0.673 -2.622 0.299
H 1.353 2.170 0.020
H -0.094 2.458 -0.665
H 0.451 1.050 -2.528
H 1.989 0.736 -1.786
H 0.425 -1.207 -1.409
H -0.302 0.620 0.920
H -1.697 -2.261 2.536
H -1.395 -0.558 2.576

15
NC/C=C/C(N)=O conformer 3, 1.04 kcal/mol
N -1.176 -2.203 -1.248
C 0.115 -1.680 -0.806
C -0.098 -0.654 0.257
C 0.376 0.590 0.198
C 0.119 1.555 1.301
N 0.637 2.798 1.094
O -0.500 1.272 2.309
H -1.045 -2.949 -1.917
H -1.705 -1.476 -1.711
H 0.676 -2.515 -0.380
H 0.727 -1.253 -1.608
H -0.689 -0.941 1.119
H 0.958 0.921 -0.656
H 0.482 3.500 1.793
H 1.125 3.035 0.254

15
NC/C=C/C(N)=O conformer 4, 1.46 kcal/mol
N -1.793 1.118 -1.504
C -1.618 -0.220 -0.973
C -0.388 -0.493 -0.152
C 0.577 0.392 0.104
C 1.820 0.104 0.864
N 1.792 -0.971 1.710
O 2.822 0.776 0.705
H -1.809 1.800 -0.758
H -1.026 1.365 -2.114
H -2.494 -0.466 -0.369
H -1.636 -0.924 -1.808
H -0.297 -1.508 0.223
H 0.541 1.393 -0.303
H 0.914 -1.292 2.070
H 2.596 -1.072 2.305

NC/C=C/CB(O)O:

{"conformer": "1", "shape": "H9-N1-C2-C3 65°; N1-C2-C3-C4 -119°; C3-C4-C5-B6 99°; C4-C5-B6-O7 -25°; C5-B6-O7-H17 2°", "relative_energy_kcal_per_mol": 0.00}
{"conformer": "2", "shape": "H9-N1-C2-C3 71°; N1-C2-C3-C4 -120°; C3-C4-C5-B6 -92°; C4-C5-B6-O7 26°; C5-B6-O7-H17 -2°", "relative_energy_kcal_per_mol": 0.06}
{"conformer": "3", "shape": "H9-N1-C2-C3 52°; N1-C2-C3-C4 -114°; C3-C4-C5-B6 99°; C4-C5-B6-O7 158°; C5-B6-O7-H17 178°", "relative_energy_kcal_per_mol": 0.12}
{"conformer": "4", "shape": "H9-N1-C2-C3 -62°; N1-C2-C3-C4 -118°; C3-C4-C5-B6 -94°; C4-C5-B6-O7 23°; C5-B6-O7-H17 -2°", "relative_energy_kcal_per_mol": 0.34}

18
NC/C=C/CB(O)O conformer 1, 0.00 kcal/mol
N -0.512 2.784 1.741
C -1.113 1.745 0.903
C -0.149 0.614 0.739
C 0.340 0.217 -0.440
C 1.272 -0.938 -0.640
B 0.526 -2.251 -1.111
O -0.791 -2.473 -0.834
O 1.220 -3.206 -1.786
H 0.290 3.180 1.270
H -1.168 3.537 1.899
H -1.424 2.096 -0.088
H -2.009 1.394 1.418
H 0.192 0.138 1.653
H -0.001 0.731 -1.334
H 1.770 -1.175 0.306
H 2.060 -0.691 -1.351
H -1.178 -1.733 -0.360
H 0.673 -3.968 -1.987

18
NC/C=C/CB(O)O conformer 2, 0.06 kcal/mol
N -0.845 -1.593 2.337
C -0.387 -0.202 2.290
C -0.574 0.351 0.913
C 0.422 0.807 0.149
C 0.264 1.316 -1.251
B 0.478 0.194 -2.346
O 0.257 -1.125 -2.081
O 0.857 0.553 -3.602
H -0.208 -2.184 1.819
H -0.849 -1.933 3.290
H 0.658 -0.069 2.592
H -1.002 0.363 2.992
H -1.593 0.367 0.539
H 1.433 0.768 0.547
H 0.935 2.152 -1.447
H -0.753 1.697 -1.391
H -0.004 -1.256 -1.165
H 0.912 -0.206 -4.186

18
NC/C=C/CB(O)O conformer 3, 0.12 kcal/mol
N -0.175 -0.320 3.394
C 0.661 -0.082 2.216
C -0.099 0.223 0.958
C -0.123 -0.576 -0.112
C -0.858 -0.296 -1.386
B 0.078 0.280 -2.524
O -0.305 0.159 -3.824
O 1.247 0.925 -2.244
H -0.870 -1.023 3.178
H -0.686 0.520 3.634
H 1.337 0.738 2.459
H 1.281 -0.965 2.054
H -0.701 1.129 0.958
H 0.475 -1.484 -0.083
H -1.364 -1.190 -1.753
H -1.639 0.449 -1.205
H 0.323 0.572 -4.420
H 1.418 0.942 -1.299

18
NC/C=C/CB(O)O conformer 4, 0.34 kcal/mol
N 1.079 -2.876 -0.266
C 0.046 -2.157 -1.014
C 0.130 -0.661 -0.946
C -0.820 0.123 -0.428
C -0.733 1.612 -0.296
B -0.207 2.081 1.120
O 0.541 1.267 1.920
O -0.473 3.346 1.544
H 1.997 -2.652 -0.629
H 1.072 -2.582 0.702
H -0.928 -2.480 -0.645
H 0.114 -2.486 -2.052
H 1.031 -0.205 -1.354
H -1.711 -0.353 -0.028
H -1.694 2.084 -0.502
H -0.032 2.010 -1.038
H 0.655 0.402 1.517
H -0.069 3.528 2.395